Isomers (calculated, gas phase, 298.15 K):

**C10H12F3N3OS (±0.8 kcal/mol)**

isomer	relative enthalpy (kcal/mol)
N#C[C@]12NCSC[C@H]1O[C@@H]1CCN(C(F)(F)F)[C@@H]12	2.7
O=C[C@]1(Cc2nccs2)CNCN[C@H]1C(F)(F)F	0.0

**C9H15FS (±0.2 kcal/mol)**

isomer	relative enthalpy (kcal/mol)
C=C[C@H](S/C=C\F)C(C)(C)C	0.0
C=C[C@H](S/C=C/F)C(C)(C)C	0.1